## Isomers (calculated, gas phase, 298.15 K, ±2 kJ/mol)

### C11H13ClO

isomer	enthalpy above the lowest of these (kJ/mol)
Cl[C@H]1C[C@H](Cc2ccccc2)CO1	33
Cc1ccc(CC(=O)CCCl)cc1	7
O[C@H](/C=C/CCl)Cc1ccccc1	78
CC(=O)C[C@H](Cl)Cc1ccccc1	0

### C7H11NO

isomer	enthalpy above the lowest of these (kJ/mol)
CC#CC[C@H](N)CC=O	137
C=C(C)C[C@H](C#N)CO	44
CC#C[C@H](C=O)CCN	151
CC(C)C[C@H](C#N)C=O	10
CC[C@H](C=O)CCC#N	0